# Bonds broken and formed (computed, isolated molecules, 298.15 K, bond dissociation enthalpies in kJ/mol, from a machine-learned potential, ±2 kJ/mol)

CSc1nc(C(N)=O)co1 + N → NC(=O)c1coc(N)n1 + CS; broken C-S in CSc1nc(C(N)=O)co1 394.8, N-H in N 448.6; formed C-N in NC(=O)c1coc(N)n1 485.3, S-H in CS 360.3; ΔH 843.4 - 845.6 = -2.2 kJ/mol